# Reaction enthalpies from bond strengths (computed, isolated molecules, 298.15 K, bond dissociation enthalpies in kJ/mol, from a machine-learned potential, ±2 kJ/mol)

CC(Cl)CCC#N + [H][H] → CC(C)Cl + CC#N; broken C-C in CC(Cl)CCC#N 349, H-H in [H][H] 435; formed C-H in CC(C)Cl 425, C-H in CC#N 403; ΔH 784 - 828 = -44 kJ/mol

CC(Cl)CCCN + ClCl → CC(Cl)CCCl + NCCl; broken C-C in CC(Cl)CCCN 346, Cl-Cl in ClCl 242; formed C-Cl in CC(Cl)CCCl 357, C-Cl in NCCl 343; ΔH 588 - 700 = -112 kJ/mol

CCC(Cl)C(C)C + ClCl → Cl + CC(C)C(Cl)CCCl; broken H-C in CCC(Cl)C(C)C 426, Cl-Cl in ClCl 242; formed H-Cl in Cl 431, C-Cl in CC(C)C(Cl)CCCl 359; ΔH 668 - 790 = -122 kJ/mol

CCC(Cl)C(F)(F)F + Cl → FC(F)(F)C(Cl)CCCl + [H][H]; broken C-H in CCC(Cl)C(F)(F)F 427, Cl-H in Cl 431; formed C-Cl in FC(F)(F)C(Cl)CCCl 350, H-H in [H][H] 435; ΔH 858 - 785 = 73 kJ/mol